# Calculated geometry and vibrations (isolated molecules, Å, at the energy minimum)

## COc1ccc([C@H]2CC[C@@H]([S@@](C)=O)C2)cc1, C13H18O2S

34
COc1ccc([C@H]2CC[C@@H]([S@@](C)=O)C2)cc1
C -0.5637 0.6485 -0.3433
O 0.3592 4.4802 -1.6992
S 1.7500 -3.3687 0.9174
C -0.6986 -1.8367 -0.9547
H 1.0288 -0.8561 1.1361
C 0.7105 0.9974 -0.8097
C 0.0405 -2.7973 1.1310
H 3.3151 -3.3559 2.6769
C -0.7501 -3.1270 -0.1449
H -1.0077 5.7059 -0.7309
H 1.4983 0.2545 -0.8349
H -1.9107 -0.7783 0.4496
H -0.1692 6.3594 -2.1547
H -1.7818 -3.3532 0.1288
O 1.7179 -4.8429 0.7635
C 2.2738 -3.0530 2.6080
H -0.3420 -3.3260 2.0044
H 1.6612 -3.6646 3.2684
C -1.2807 2.9342 -0.7779
H -1.4782 5.1765 -2.3649
H 2.1753 -1.9955 2.8437
H -1.4576 -1.7809 -1.7333
C -0.0099 3.2553 -1.2382
H -0.3501 -4.0005 -0.6582
H -2.0707 3.6687 -0.7571
C 0.9886 2.2777 -1.2492
H -0.3325 -0.9338 2.2405
C -1.5399 1.6348 -0.3356
C -0.8700 -0.7511 0.1137
C -0.6409 5.4783 -1.7334
H 1.9703 2.5465 -1.6121
H -2.5343 1.3926 0.0178
H 0.2786 -1.7278 -1.4318
C 0.0205 -1.2611 1.2641

Frequencies (harmonic, cm-1): 20, 32, 60, 80, 107, 122, 160, 204, 208, 223, 235, 269, 281, 293, 328, 376, 391, 420, 433, 466, 514, 548, 588, 645, 654, 669, 704, 740, 781, 824, 831, 845, 877, 920, 924, 940, 946, 949, 967, 978, 980, 1024, 1031, 1077, 1085, 1104, 1112, 1127, 1144, 1183, 1196, 1207, 1212, 1216, 1248, 1260, 1282, 1294, 1306, 1312, 1330, 1337, 1345, 1347, 1350, 1399, 1456, 1457, 1474, 1480, 1489, 1497, 1506, 1510, 1518, 1556, 1629, 1666, 3021, 3022, 3030, 3043, 3044, 3052, 3074, 3089, 3104, 3106, 3113, 3150, 3158, 3160, 3167, 3170, 3203, 3219
Zero-point energy: 180.4 kcal/mol
Entropy at 298.15 K (vibrations below 60 cm^-1 counted as 60): 529.1 J/(mol K)
Rotational constants (GHz): 1.368, 0.182, 0.173

## CN(C)c1cc(CC#N)no1, C7H9N3O

20
CN(C)c1cc(CC#N)no1
N -2.2160 3.1514 2.2283
H -0.8984 0.7116 3.7515
H -1.5326 0.6869 -0.2175
N 0.5206 -0.4858 2.0872
C -1.8687 2.0823 2.4961
H -2.3317 0.1018 2.9272
C 0.3263 -0.5010 -0.1421
C 2.1216 -1.1024 -1.6330
H 2.2269 -1.6327 -2.5759
N 0.7056 -0.8706 -1.3950
O 1.0991 -0.9115 0.8757
H 2.6842 -0.1651 -1.6878
H 0.2413 -0.7180 -3.4062
C -0.0119 -0.2210 -2.4734
H -1.0827 -0.3192 -2.3128
H 0.2383 0.8418 -2.5571
C -0.5635 0.1521 1.7329
H 2.5340 -1.7144 -0.8383
C -1.4400 0.7177 2.8077
C -0.7525 0.1961 0.3322

Frequencies (harmonic, cm-1): 34, 63, 94, 132, 171, 184, 215, 250, 327, 355, 364, 378, 478, 520, 596, 650, 706, 735, 776, 919, 939, 945, 956, 1023, 1032, 1089, 1131, 1162, 1178, 1227, 1242, 1297, 1332, 1389, 1452, 1467, 1472, 1489, 1499, 1506, 1512, 1520, 1572, 1658, 2303, 3004, 3009, 3068, 3104, 3113, 3125, 3146, 3168, 3288
Zero-point energy: 99.2 kcal/mol
Entropy at 298.15 K (vibrations below 60 cm^-1 counted as 60): 434.2 J/(mol K)
Rotational constants (GHz): 2.411, 0.621, 0.522

## COCS[C@]1(C(=O)OC)CN([P@](C)CS)[C@H](C(F)F)[C@H]1CO, C12H22F2NO4PS2

44
COCS[C@]1(C(=O)OC)CN([P@](C)CS)[C@H](C(F)F)[C@H]1CO
S 3.4860 1.8187 0.0930
H -3.6753 0.7101 -1.0125
F -0.8569 3.4716 1.4996
C 1.0256 -2.1756 1.9241
H 1.0444 -2.5988 2.9341
C -1.9606 0.1922 0.1397
H -2.3498 -4.8551 0.2882
H 0.5929 1.5636 -3.2613
C 2.7908 -0.7783 2.5684
H -1.0977 -4.6323 -0.9696
H 1.9643 2.6706 -3.2008
C 1.4126 1.9172 -2.6367
O -0.8742 -2.1963 -1.7345
H 3.9356 1.6910 -1.1594
H 2.7509 3.9690 -0.7180
H -1.8964 2.2610 -0.5123
N 0.0449 1.4461 -0.2625
C -1.9577 -4.1917 -0.4732
O -2.1885 0.2993 -2.3108
C -2.8452 0.0091 -1.0943
H -2.7180 -3.9588 -1.2138
H -3.2705 -0.9995 -1.1083
C -1.0358 -2.0554 -0.5427
H -1.6448 -0.4658 -2.5281
O 2.2641 -1.6396 1.5749
H 2.1565 0.1006 2.6994
H 0.8055 -2.9671 1.2114
F -2.7169 2.3914 1.8930
O -1.5691 -2.9996 0.2273
C -1.4104 2.2310 1.5359
C 0.3756 0.0402 -0.5085
C -0.7256 -0.7581 0.1985
H -2.5958 0.0256 1.0127
S -0.3764 -1.0221 1.9669
H -0.9047 1.6559 2.3089
C 2.2633 3.1234 -0.2308
H 3.7712 -0.4656 2.2268
C -1.3432 1.5975 0.1592
H 1.3609 -0.2062 -0.1213
P 0.7159 2.7374 -1.1577
H 2.0787 1.0852 -2.4101
H 0.3485 -0.1984 -1.5723
H 2.8804 -1.3064 3.5223
H 1.9449 3.4633 0.7552

Frequencies (harmonic, cm-1): 20, 29, 36, 46, 61, 68, 73, 91, 92, 107, 122, 128, 139, 154, 164, 172, 181, 192, 204, 215, 218, 229, 233, 251, 275, 288, 300, 319, 343, 346, 356, 392, 405, 431, 447, 479, 504, 528, 537, 582, 613, 624, 681, 705, 715, 742, 781, 787, 821, 862, 871, 878, 892, 925, 952, 956, 963, 981, 985, 1048, 1067, 1081, 1093, 1101, 1102, 1128, 1137, 1154, 1163, 1176, 1184, 1184, 1208, 1216, 1221, 1230, 1234, 1258, 1285, 1300, 1313, 1313, 1318, 1330, 1342, 1358, 1387, 1396, 1410, 1423, 1439, 1448, 1464, 1468, 1478, 1481, 1483, 1493, 1497, 1505, 1513, 1515, 1543, 1751, 2709, 3006, 3012, 3015, 3029, 3034, 3050, 3060, 3062, 3068, 3077, 3095, 3111, 3116, 3120, 3122, 3126, 3130, 3152, 3162, 3187, 3770
Zero-point energy: 218.6 kcal/mol
Entropy at 298.15 K (vibrations below 60 cm^-1 counted as 60): 725.5 J/(mol K)
Rotational constants (GHz): 0.261, 0.194, 0.165

## COCS[C@]1(C(=O)OC)CN([P@](C)CS)[C@H](C(F)F)[C@@H]1CO, C12H22F2NO4PS2

44
COCS[C@]1(C(=O)OC)CN([P@](C)CS)[C@H](C(F)F)[C@@H]1CO
O -1.0378 -3.2423 -0.8121
H -1.3118 -2.6150 -2.7701
H -0.3675 -0.4109 1.7994
H 1.1131 2.2988 -2.6219
P -0.3780 2.4999 2.5791
H -1.6410 0.5647 3.4582
H 1.4725 -3.8824 -1.3784
S -3.2423 1.6973 2.0381
O 1.4274 -1.8389 -1.6755
H -2.5718 1.2076 0.9834
H -1.0738 3.6996 0.1598
C 1.0317 1.0506 -0.8805
H 0.6039 2.3402 4.7775
H 1.7743 -0.4034 -2.9101
C 0.3494 0.1808 1.2302
F 0.0350 4.0173 -1.4656
H 1.3385 0.0255 1.6741
H 2.1527 -3.2565 -2.9130
H -2.1943 2.1050 4.1095
C 2.0785 -3.1088 -1.8416
C 0.5054 2.2213 -0.0027
H -1.0666 -4.3573 -2.4942
S -1.2861 -0.5239 -0.8920
H 1.3470 2.8835 0.2288
O 1.9183 0.5276 -3.0993
H -1.2946 -2.1764 0.8631
C 1.2246 -1.4881 -0.3973
N -0.0408 1.5771 1.1906
O 1.6385 -2.1273 0.5347
C 0.9299 1.2521 -2.3954
H -0.0708 1.0049 -2.7513
H -2.6265 -3.6062 -2.0909
C 0.3984 -0.2220 -0.2422
H 1.8382 2.1976 3.5290
C -1.5436 -3.4577 -2.1168
C -0.5507 3.1342 -0.6100
H 2.1020 0.9740 -0.6681
H -2.7269 -2.2266 -0.1945
H 0.8190 0.7988 3.9302
C 0.8347 1.8828 3.8147
C -1.8608 1.6020 3.2011
H 3.0634 -3.0894 -1.3844
C -1.6353 -2.1532 -0.1697
F -1.4752 2.4431 -1.3235

Frequencies (harmonic, cm-1): 26, 30, 45, 50, 65, 71, 81, 97, 99, 107, 120, 139, 147, 156, 164, 170, 178, 184, 196, 211, 215, 222, 244, 251, 277, 292, 298, 322, 330, 344, 356, 362, 393, 426, 469, 483, 494, 502, 527, 572, 642, 662, 699, 708, 714, 759, 769, 784, 805, 856, 869, 882, 901, 902, 926, 949, 958, 979, 996, 1041, 1060, 1073, 1092, 1102, 1114, 1133, 1146, 1152, 1162, 1183, 1184, 1194, 1203, 1216, 1221, 1228, 1246, 1272, 1276, 1299, 1314, 1318, 1319, 1342, 1351, 1368, 1386, 1414, 1422, 1431, 1443, 1460, 1466, 1469, 1472, 1476, 1479, 1493, 1497, 1510, 1512, 1517, 1518, 1783, 2660, 3002, 3009, 3011, 3021, 3028, 3035, 3039, 3064, 3070, 3083, 3090, 3103, 3107, 3116, 3121, 3121, 3137, 3145, 3160, 3181, 3810
Zero-point energy: 218.6 kcal/mol
Entropy at 298.15 K (vibrations below 60 cm^-1 counted as 60): 723.5 J/(mol K)
Rotational constants (GHz): 0.303, 0.177, 0.155

## COCS[C@]1(C(=O)OC)CN([P@](C)CS)[C@@H](C(F)F)[C@@H]1CO, C12H22F2NO4PS2

44
COCS[C@]1(C(=O)OC)CN([P@](C)CS)[C@@H](C(F)F)[C@@H]1CO
H 2.9816 1.4018 -2.6775
H -3.8875 -1.7389 3.0880
H 2.5172 -0.0200 -1.7295
C 1.1050 -1.4523 2.1681
H -0.3843 -2.1767 -4.2165
C -0.8594 -0.7087 0.6064
H 1.5209 -0.9397 4.0019
C 2.5247 1.0698 -1.7464
H -0.3237 0.0902 2.4971
F 2.0811 2.8665 1.3570
C 0.2158 -0.3337 1.6446
O -3.2133 -1.1565 0.6528
H -2.4329 -2.0207 -1.3424
C -1.0917 0.6369 -0.0910
S -0.1761 -1.9797 -0.5260
H 0.7213 3.7236 -3.8435
C -1.4580 -2.0786 -1.8190
C 1.2945 1.9185 1.9368
N 0.2410 1.2085 -0.1935
H -1.3116 -3.0720 -2.2543
P 0.8042 1.6960 -1.7250
F 0.1335 2.5331 2.2903
H 0.6347 -1.1878 -3.1375
H 1.9723 3.6827 -0.8109
C 1.0259 0.7922 0.9591
H 1.7939 1.5725 2.8399
H 0.5006 -2.2741 2.5496
O -1.9523 -1.9049 2.3504
S 1.7420 4.1796 -3.1053
C 1.1728 3.4952 -1.5252
O -1.4082 -1.0828 -2.7908
H -2.8296 -2.9862 3.8082
C -3.1401 -2.5020 2.8900
H -1.7415 1.2432 0.5499
H 0.2765 4.0112 -1.1857
O 1.9919 -0.9573 3.1670
H 3.1253 1.4459 -0.9170
H -0.3610 -0.3996 -4.3748
H -3.5454 -3.2268 2.1892
C -0.3143 -1.2280 -3.6764
H 2.0046 0.4145 0.6542
H 1.7385 -1.8361 1.3701
C -2.1372 -1.2628 1.1886
H -1.5520 0.5442 -1.0709

Frequencies (harmonic, cm-1): 13, 39, 46, 46, 52, 69, 72, 83, 92, 106, 112, 124, 140, 144, 154, 160, 164, 188, 198, 203, 209, 215, 218, 246, 253, 261, 265, 298, 310, 325, 332, 365, 382, 407, 428, 439, 472, 530, 546, 601, 635, 682, 696, 706, 731, 752, 773, 774, 790, 823, 880, 886, 912, 930, 942, 959, 966, 981, 998, 1020, 1059, 1078, 1086, 1091, 1110, 1138, 1142, 1144, 1154, 1179, 1181, 1185, 1197, 1203, 1218, 1224, 1232, 1277, 1287, 1308, 1314, 1322, 1337, 1351, 1360, 1370, 1385, 1400, 1410, 1420, 1424, 1447, 1464, 1471, 1479, 1481, 1483, 1493, 1496, 1507, 1510, 1511, 1514, 1774, 2686, 3004, 3006, 3018, 3027, 3034, 3058, 3066, 3068, 3069, 3074, 3115, 3118, 3121, 3132, 3137, 3138, 3138, 3153, 3160, 3183, 3847
Zero-point energy: 218.3 kcal/mol
Entropy at 298.15 K (vibrations below 60 cm^-1 counted as 60): 738.7 J/(mol K)
Rotational constants (GHz): 0.294, 0.172, 0.132

## COCS[C@]1(C(=O)OC)CN([P@@](C)CS)[C@H](C(F)F)[C@H]1CO, C12H22F2NO4PS2

44
COCS[C@]1(C(=O)OC)CN([P@@](C)CS)[C@H](C(F)F)[C@H]1CO
H -0.7767 3.5042 -1.3562
C 1.1586 0.4592 1.5629
C 2.0100 -0.6343 0.8941
C -0.1071 -0.9236 -0.0397
O -3.4350 0.4168 0.7457
H 1.6981 -3.8621 -1.1426
H -2.4069 2.8100 -1.2815
C 1.1218 -0.6529 -3.0278
O 3.0571 1.8315 1.8123
H -2.6501 -1.4221 0.7244
C -0.2810 0.2304 0.9753
C -0.8227 1.5172 0.3459
C -1.3855 2.6410 -1.6121
C -2.8677 -0.6449 1.4534
C 2.1036 -1.8658 1.7807
S 1.9025 -1.0447 -4.6230
H 1.1787 0.4148 -2.8263
H 1.7740 1.9939 0.1847
H -0.4096 -1.8633 0.4366
P 2.0735 -1.5415 -1.7133
C 1.7461 1.8305 1.2691
H 0.0769 -0.9621 -3.0525
N 1.3098 -0.8942 -0.3446
O -0.8635 1.4604 -0.9910
O -1.1378 2.4945 0.9742
H 0.2178 -3.1568 -1.8365
H -3.2452 1.8723 2.2135
H 3.0289 -0.2962 0.7088
H -0.7065 -0.7829 -0.9335
F 2.8297 -1.5721 2.8883
H 0.8341 -0.8061 -5.3904
H -3.5508 -1.0410 2.2117
H 1.1395 -2.2604 2.1045
H 1.5774 -3.5899 -2.8879
H 3.4085 2.7205 1.7525
C 1.3063 -3.1954 -1.9090
F 2.7599 -2.8571 1.1187
H 1.1502 0.3355 2.6472
C -4.0071 1.4046 1.5905
H 1.1315 2.6052 1.7248
H -1.3524 2.4470 -2.6780
H -4.4513 2.1504 0.9391
H -4.7828 0.9611 2.2203
S -1.3548 -0.2317 2.3667

Frequencies (harmonic, cm-1): 16, 28, 31, 49, 55, 64, 65, 80, 92, 101, 110, 123, 127, 142, 153, 161, 164, 178, 182, 191, 199, 209, 220, 228, 236, 239, 264, 290, 316, 338, 367, 383, 386, 399, 416, 461, 482, 488, 560, 565, 590, 671, 696, 707, 717, 743, 762, 794, 832, 850, 886, 901, 909, 922, 943, 952, 979, 1000, 1014, 1042, 1052, 1075, 1091, 1100, 1107, 1119, 1130, 1140, 1154, 1172, 1183, 1188, 1188, 1209, 1219, 1220, 1243, 1254, 1268, 1297, 1307, 1311, 1314, 1315, 1340, 1347, 1377, 1382, 1393, 1447, 1453, 1460, 1468, 1470, 1474, 1475, 1484, 1494, 1497, 1504, 1514, 1525, 1532, 1782, 2705, 2991, 2993, 3016, 3019, 3025, 3050, 3065, 3069, 3083, 3098, 3100, 3106, 3114, 3116, 3121, 3136, 3140, 3150, 3154, 3178, 3863
Zero-point energy: 217.9 kcal/mol
Entropy at 298.15 K (vibrations below 60 cm^-1 counted as 60): 745.7 J/(mol K)
Rotational constants (GHz): 0.254, 0.178, 0.141